**Calculated conformers (isolated molecules, atoms numbered as in the SMILES, hydrogens last, ±0.4 kJ/mol)**

**Nc1ccc(/C=C\[C@H](Br)C=O)cc1**

conformer,shape,relative energy (kJ/mol)
1,H14-N1-C2-C3 158°; C4-C5-C6-C7 -145°; C6-C7-C8-Br9 -102°; C7-C8-C10-O11 2°,0.0
2,H14-N1-C2-C3 157°; C4-C5-C6-C7 -38°; C6-C7-C8-Br9 -133°; C7-C8-C10-O11 -114°,0.1
3,H14-N1-C2-C3 157°; C4-C5-C6-C7 36°; C6-C7-C8-Br9 -106°; C7-C8-C10-O11 -126°,0.8
4,H14-N1-C2-C3 -156°; C4-C5-C6-C7 -46°; C6-C7-C8-Br9 -126°; C7-C8-C10-O11 -7°,4.9
5,H14-N1-C2-C3 26°; C4-C5-C6-C7 -45°; C6-C7-C8-Br9 -125°; C7-C8-C10-O11 -6°,5.2

**CC/C=C(/O)CCOC**

conformer,shape,relative energy (kJ/mol)
1,C1-C2-C3-C4 -112°; C3-C4-O5-H16 -163°; C3-C4-C6-C7 123°; C4-C6-C7-O8 68°; C6-C7-O8-C9 -175°; hydrogen bond O5-H···O8 1.89 Å,0.0
2,C1-C2-C3-C4 -108°; C3-C4-O5-H16 -161°; C3-C4-C6-C7 121°; C4-C6-C7-O8 67°; C6-C7-O8-C9 -174°; hydrogen bond O5-H···O8 1.90 Å,0.1
3,C1-C2-C3-C4 -109°; C3-C4-O5-H16 161°; C3-C4-C6-C7 -122°; C4-C6-C7-O8 -66°; C6-C7-O8-C9 177°; hydrogen bond O5-H···O8 1.90 Å,0.2
4,C1-C2-C3-C4 111°; C3-C4-O5-H16 4°; C3-C4-C6-C7 -100°; C4-C6-C7-O8 70°; C6-C7-O8-C9 -177°,5.2
5,C1-C2-C3-C4 110°; C3-C4-O5-H16 160°; C3-C4-C6-C7 -127°; C4-C6-C7-O8 -65°; C6-C7-O8-C9 -82°; hydrogen bond O5-H···O8 1.88 Å,6.1

**CC/C=C(\O)CCOC**

conformer,shape,relative energy (kJ/mol)
1,C1-C2-C3-C4 117°; C3-C4-O5-H16 -166°; C3-C4-C6-C7 125°; C4-C6-C7-O8 68°; C6-C7-O8-C9 -176°; hydrogen bond O5-H···O8 1.90 Å,0.0
2,C1-C2-C3-C4 -115°; C3-C4-O5-H16 -165°; C3-C4-C6-C7 125°; C4-C6-C7-O8 67°; C6-C7-O8-C9 -178°; hydrogen bond O5-H···O8 1.90 Å,0.1
3,C1-C2-C3-C4 -107°; C3-C4-O5-H16 164°; C3-C4-C6-C7 -123°; C4-C6-C7-O8 -67°; C6-C7-O8-C9 175°; hydrogen bond O5-H···O8 1.90 Å,0.3
4,C1-C2-C3-C4 -118°; C3-C4-O5-H16 162°; C3-C4-C6-C7 -127°; C4-C6-C7-O8 -66°; C6-C7-O8-C9 -84°; hydrogen bond O5-H···O8 1.89 Å,6.4

**CO/C=C/C=C/B(O)O**

conformer,shape,relative energy (kJ/mol)
1,C1-O2-C3-C4 0°; C3-C4-C5-C6 180°; C5-C6-B7-O8 -1°; C6-B7-O8-H17 180°; C6-B7-O9-H18 0°,0.0
2,C1-O2-C3-C4 -177°; C3-C4-C5-C6 180°; C5-C6-B7-O8 179°; C6-B7-O8-H17 -180°; C6-B7-O9-H18 180°,19.6
3,C1-O2-C3-C4 1°; C3-C4-C5-C6 26°; C5-C6-B7-O8 179°; C6-B7-O8-H17 -180°; C6-B7-O9-H18 -180°,25.1
4,C1-O2-C3-C4 166°; C3-C4-C5-C6 -28°; C5-C6-B7-O8 2°; C6-B7-O8-H17 180°; C6-B7-O9-H18 180°,33.1

**CO/C=C/C=C\B(O)O**

conformer,shape,relative energy (kJ/mol)
1,C1-O2-C3-C4 0°; C3-C4-C5-C6 -180°; C5-C6-B7-O8 0°; C6-B7-O8-H17 180°; C6-B7-O9-H18 0°,0.0
2,C1-O2-C3-C4 0°; C3-C4-C5-C6 176°; C5-C6-B7-O8 -32°; C6-B7-O8-H17 -6°; C6-B7-O9-H18 177°,7.7
3,C1-O2-C3-C4 0°; C3-C4-C5-C6 176°; C5-C6-B7-O8 -39°; C6-B7-O8-H17 -6°; C6-B7-O9-H18 -4°,13.7

**CO/C=C\C=C/B(O)O**

conformer,shape,relative energy (kJ/mol)
1,C1-O2-C3-C4 179°; C3-C4-C5-C6 180°; C5-C6-B7-O8 0°; C6-B7-O8-H17 -180°; C6-B7-O9-H18 0°,0.0
2,C1-O2-C3-C4 -176°; C3-C4-C5-C6 -173°; C5-C6-B7-O8 -151°; C6-B7-O8-H17 -178°; C6-B7-O9-H18 4°,4.1